Reaction energies (calculated, gas phase, 298.15 K, from a machine-learned potential, ±0.03 eV):

reaction                                                         type                                                   ΔH (eV)
CN(CC=O)C(=O)CC(=O)O + NO → CN(CC=NO)C(=O)CC(=O)O + O            oxime formation                                        -0.520
CN(CC=O)C(=O)CC(=O)O + CN → CN=CCN(C)C(=O)CC(=O)O + O            imine formation with methylamine                       -0.275
CN(CC=O)C(=O)CC(C)(C)C + ClCl → CN(CC=O)C(=O)C(Cl)C(C)(C)C + Cl  chlorination of a saturated carbon                     -1.174
CN(CC=O)C(=O)CC(C)(C)C + CN → CN=CCN(C)C(=O)CC(C)(C)C + O        imine formation with methylamine                       -0.196
CN(CC=O)C(=O)CC1CC1 + O → CNCC=O + O=C(O)CC1CC1                  hydrolysis of the C(=O)-N bond                         0.217
CN(CC=O)C(=O)CC1CC1 + CO → COC(O)CN(C)C(=O)CC1CC1                addition of methanol to the carbonyl group             -0.680
CN(CC=O)C(=O)CCN + C → CC=O + CN(C)C(=O)CCN                      exchange of groups with methane                        0.154
CN(CC=O)C(=O)CCN + OO → CN(CC(=O)O)C(=O)CCN + O                  oxidation of the C(=O)-H group with hydrogen peroxide  -3.822